# Computed conformers of C=C[C@H](CC#N)O/C=C\F (isolated molecules, atoms numbered as in the SMILES, hydrogens last, from a machine-learned potential, ±0.1 kcal/mol)

conformer: shape, ΔE (kcal/mol)
- 1: C1-C2-C3-C4 -116°; C2-C3-C4-C5 65°; C2-C3-O7-C8 -66°; C3-O7-C8-C9 -164°, 0.00
- 2: C1-C2-C3-C4 -119°; C2-C3-C4-C5 -55°; C2-C3-O7-C8 -61°; C3-O7-C8-C9 -30°, 0.26
- 3: C1-C2-C3-C4 -119°; C2-C3-C4-C5 -54°; C2-C3-O7-C8 -65°; C3-O7-C8-C9 -161°, 0.57
- 4: C1-C2-C3-C4 -113°; C2-C3-C4-C5 -56°; C2-C3-O7-C8 -169°; C3-O7-C8-C9 12°, 0.58
- 5: C1-C2-C3-C4 120°; C2-C3-C4-C5 168°; C2-C3-O7-C8 -154°; C3-O7-C8-C9 -173°, 1.17